## Computed proton affinities (gas phase, 298.15 K, from a machine-learned potential, ±2 kJ/mol)

### CC(CCC(C)(C)C)N(C)C

ion formed: atom | proton affinity (kJ/mol)
- CC(CCC(C)(C)C)[NH+](C)C: N | 983.2

### CC(CCC(F)(F)F)C(N)=O

- CC(CCC(F)(F)F)C(N)=[OH+]: O | 875.7

### CC(CCC(F)(F)F)N(C)C

- CC(CCC(F)(F)F)[NH+](C)C: N | 959.7

### CC(CCC(N)=O)C(=O)N=[N+]=[N-]

- CC(CCC(N)=[OH+])C(=O)N=[N+]=[N-]: O | 931.6